## Conformers, computed (isolated molecules, atoms numbered as in the SMILES, hydrogens last, from a machine-learned potential, ±0.4 kJ/mol)

### N[C@H]1CC[C@@H](Br)CC1

{"conformer": "1", "shape": "H9-N1-C2-C3 -179°; N1 on C2 equatorial; Br6 on C5 axial", "relative_energy_kj_per_mol": 0.00}
{"conformer": "2", "shape": "H9-N1-C2-C3 61°; N1 on C2 equatorial; Br6 on C5 axial", "relative_energy_kj_per_mol": 0.52}
{"conformer": "3", "shape": "H9-N1-C2-C3 61°; N1 on C2 axial; Br6 on C5 equatorial", "relative_energy_kj_per_mol": 0.98}
{"conformer": "4", "shape": "H9-N1-C2-C3 -59°; N1 on C2 axial; Br6 on C5 equatorial", "relative_energy_kj_per_mol": 4.48}
{"conformer": "5", "shape": "H9-N1-C2-C3 -175°", "relative_energy_kj_per_mol": 26.72}

### N[C@H]1CC[C@@H](OC(F)(F)F)CC1

{"conformer": "1", "shape": "H13-N1-C2-C3 -63°; C4-C5-O6-C7 -103°; C5-O6-C7-F8 58°; N1 on C2 equatorial; O6 on C5 axial", "relative_energy_kj_per_mol": 0.00}
{"conformer": "2", "shape": "H13-N1-C2-C3 56°; C4-C5-O6-C7 -172°; C5-O6-C7-F8 161°; N1 on C2 equatorial; O6 on C5 axial", "relative_energy_kj_per_mol": 2.68}
{"conformer": "3", "shape": "H13-N1-C2-C3 178°; C4-C5-O6-C7 -66°; C5-O6-C7-F8 80°; N1 on C2 equatorial; O6 on C5 axial", "relative_energy_kj_per_mol": 2.86}
{"conformer": "4", "shape": "H13-N1-C2-C3 -57°; C4-C5-O6-C7 -131°; C5-O6-C7-F8 -57°; N1 on C2 axial; O6 on C5 equatorial", "relative_energy_kj_per_mol": 4.35}
{"conformer": "5", "shape": "H13-N1-C2-C3 61°; C4-C5-O6-C7 86°; C5-O6-C7-F8 -47°; N1 on C2 axial; O6 on C5 equatorial", "relative_energy_kj_per_mol": 12.41}

### N[C@H]1CC[C@H](OC(F)(F)F)CC1

{"conformer": "1", "shape": "H13-N1-C2-C3 179°; C4-C5-O6-C7 135°; C5-O6-C7-F8 57°; N1 on C2 equatorial; O6 on C5 equatorial", "relative_energy_kj_per_mol": 0.00}
{"conformer": "2", "shape": "H13-N1-C2-C3 178°; C4-C5-O6-C7 103°; C5-O6-C7-F8 63°; N1 on C2 axial; O6 on C5 axial", "relative_energy_kj_per_mol": 0.68}
{"conformer": "3", "shape": "H13-N1-C2-C3 -64°; C4-C5-O6-C7 171°; C5-O6-C7-F8 -162°; N1 on C2 equatorial; O6 on C5 equatorial", "relative_energy_kj_per_mol": 4.87}
{"conformer": "4", "shape": "H13-N1-C2-C3 59°; C4-C5-O6-C7 103°; C5-O6-C7-F8 -178°; N1 on C2 axial; O6 on C5 axial", "relative_energy_kj_per_mol": 7.80}
{"conformer": "5", "shape": "H13-N1-C2-C3 -65°; C4-C5-O6-C7 173°; C5-O6-C7-F8 80°; N1 on C2 axial; O6 on C5 axial", "relative_energy_kj_per_mol": 10.41}